Geometry of CP(C)c1cc(/C=N\O)c2cncnc2n1, C10H11N4OP (computed, gas phase, Å, at the energy minimum)

Rotational constants (GHz): 0.720, 0.357, 0.256

27
CP(C)c1cc(/C=N\O)c2cncnc2n1
H -2.9873 3.0865 -1.5751
H -1.5121 -3.2671 2.7657
O -1.0593 -2.5547 2.3082
H -0.8292 3.1344 -3.5056
N 2.5170 -2.9682 0.4849
H -2.6722 1.3401 -1.4984
P -0.6416 2.6949 -1.1537
C 1.3572 -0.7028 -0.5648
C -0.1953 -0.6080 2.9183
C -0.3347 2.3585 -2.9215
H -0.9590 1.5179 1.4894
H -2.7674 2.3106 -0.0124
C -0.3123 0.8491 0.9360
H -0.7049 1.3775 -3.2149
C 1.0538 -1.0983 0.7532
C 0.1731 -0.2884 1.5207
H 0.7336 2.3975 -3.1179
H 3.3877 -3.0946 -1.3866
C 2.7167 -2.5042 -0.7774
C 0.0199 1.1512 -0.4166
N 2.2025 -1.4350 -1.3334
N 0.8283 0.4082 -1.1431
C 1.6935 -2.2652 1.2261
H 1.5153 -2.6105 2.2369
C -2.4384 2.3055 -1.0502
H 0.0019 0.1241 3.6908
N -0.7870 -1.6592 3.3416